Conformers of COCC/N=C(\CCC#N)OC, computed (gas phase, atoms numbered as in the SMILES, hydrogens last, ±0.1 kcal/mol)

conformer	shape	energy above the lowest (kcal/mol)
1	C1-O2-C3-C4 -169°; O2-C3-C4-N5 71°; C3-C4-N5-C6 -93°; N5-C6-C7-C8 142°; C6-C7-C8-C9 -61°	0.00
2	C1-O2-C3-C4 175°; O2-C3-C4-N5 -71°; C3-C4-N5-C6 95°; N5-C6-C7-C8 107°; C6-C7-C8-C9 -66°	0.52
3	C1-O2-C3-C4 -87°; O2-C3-C4-N5 -71°; C3-C4-N5-C6 92°; N5-C6-C7-C8 -114°; C6-C7-C8-C9 174°	0.74
4	C1-O2-C3-C4 179°; O2-C3-C4-N5 177°; C3-C4-N5-C6 178°; N5-C6-C7-C8 -114°; C6-C7-C8-C9 63°	2.18